**Calculated conformers of CC[C@@H]1COC(=O)[C@H]1B(O)O (gas phase, atoms numbered as in the SMILES, hydrogens last, ±0.4 kJ/mol)**

conformer	shape	energy above the lowest (kJ/mol)
1	C1-C2-C3-C4 -63°; C6-C8-B9-O10 157°; C8-B9-O10-H21 179°; C8-B9-O11-H22 4°; hydrogen bond O11-H···O7 1.95 Å	0.00
2	C1-C2-C3-C4 68°; C6-C8-B9-O10 -22°; C8-B9-O10-H21 4°; C8-B9-O11-H22 179°; hydrogen bond O10-H···O7 1.94 Å	5.31
3	C1-C2-C3-C4 -62°; C6-C8-B9-O10 155°; C8-B9-O10-H21 0°; C8-B9-O11-H22 5°; hydrogen bond O11-H···O7 1.94 Å	17.28
4	C1-C2-C3-C4 -62°; C6-C8-B9-O10 77°; C8-B9-O10-H21 -177°; C8-B9-O11-H22 176°	34.66